# Conformers, computed (isolated molecules, atoms numbered as in the SMILES, hydrogens last, ±0.1 kcal/mol)

## N[C@@]12CC[C@H]([N+](=O)[O-])CC[C@H]1SC2

| conformer | shape | energy above the lowest (kcal/mol) |
| --- | --- | --- |
| 1 | H14-N1-C2-C3 62°; C4-C5-N6-O7 -52° | 0.00 |
| 2 | H14-N1-C2-C3 179°; C4-C5-N6-O7 -158° | 0.13 |

## NNCOc1oncc1N

| conformer | shape | energy above the lowest (kcal/mol) |
| --- | --- | --- |
| 1 | H11-N1-N2-C3 104°; N1-N2-C3-O4 52°; N2-C3-O4-C5 73°; C3-O4-C5-O6 101°; C8-C9-N10-H17 48° | 0.00 |
| 2 | H11-N1-N2-C3 33°; N1-N2-C3-O4 -53°; N2-C3-O4-C5 -74°; C3-O4-C5-O6 -176°; C8-C9-N10-H17 -43° | 0.04 |
| 3 | H11-N1-N2-C3 -87°; N1-N2-C3-O4 61°; N2-C3-O4-C5 73°; C3-O4-C5-O6 -8°; C8-C9-N10-H17 -84° | 0.55 |
| 4 | H11-N1-N2-C3 33°; N1-N2-C3-O4 -59°; N2-C3-O4-C5 171°; C3-O4-C5-O6 11°; C8-C9-N10-H17 -164° | 1.70 |

## C=CCC[C@@H](C)CO

| conformer | shape | energy above the lowest (kcal/mol) |
| --- | --- | --- |
| 1 | C1-C2-C3-C4 -121°; C2-C3-C4-C5 61°; C3-C4-C5-C6 63°; C4-C5-C7-O8 59°; C5-C7-O8-H22 66° | 0.00 |
| 2 | C1-C2-C3-C4 117°; C2-C3-C4-C5 175°; C3-C4-C5-C6 64°; C4-C5-C7-O8 61°; C5-C7-O8-H22 -178° | 0.24 |
| 3 | C1-C2-C3-C4 -122°; C2-C3-C4-C5 60°; C3-C4-C5-C6 60°; C4-C5-C7-O8 -63°; C5-C7-O8-H22 -69° | 0.29 |
| 4 | C1-C2-C3-C4 118°; C2-C3-C4-C5 174°; C3-C4-C5-C6 65°; C4-C5-C7-O8 59°; C5-C7-O8-H22 67° | 0.33 |
| 5 | C1-C2-C3-C4 118°; C2-C3-C4-C5 174°; C3-C4-C5-C6 62°; C4-C5-C7-O8 176°; C5-C7-O8-H22 -64° | 0.38 |